Bond strengths, computed (gas phase, 298.15 K, ±0.6 kcal/mol)

CSc1cccc2cc(CO)[nH]c12:

| bond | radicals formed | bond dissociation enthalpy (kcal/mol) |
| --- | --- | --- |
| C-H | CSc1cccc2[c]c(CO)[nH]c12 + [H] (hydrogen atom) | 119.7 |
| C-H | CSc1[c]ccc2cc(CO)[nH]c12 + [H] (hydrogen atom) | 113.7 |
| C-H | CSc1cc[c]c2cc(CO)[nH]c12 + [H] (hydrogen atom) | 113.1 |
| C-H | CSc1c[c]cc2cc(CO)[nH]c12 + [H] (hydrogen atom) | 112.9 |
| C-C | CSc1cccc2c[c][nH]c12 + [CH2]O | 107.6 |
| O-H | CSc1cccc2cc(C[O])[nH]c12 + [H] (hydrogen atom) | 105.5 |
| C-H | [CH2]Sc1cccc2cc(CO)[nH]c12 + [H] (hydrogen atom) | 93.8 |
| N-H | CSc1cccc2c1[N]C(CO)=C2 + [H] (hydrogen atom) | 93.3 |
| C-S | C[S] + OCc1cc2ccc[c]c2[nH]1 | 88.6 |
| C-H | CSc1cccc2cc([CH]O)[nH]c12 + [H] (hydrogen atom) | 82.3 |
| C-O | [CH2]c1cc2cccc(SC)c2[nH]1 + [OH] (hydroxyl radical) | 78.9 |
| C-S | [CH3] (methyl radical) + OCc1cc2cccc([S])c2[nH]1 | 63.2 |

CC(=O)CN1C=CNC=C1:

| bond | radicals formed | bond dissociation enthalpy (kcal/mol) |
| --- | --- | --- |
| C-H | CC(=O)CN1C=[C]NC=C1 + [H] (hydrogen atom) | 98.3 |
| C-H | CC(=O)CN1[C]=CNC=C1 + [H] (hydrogen atom) | 96.7 |
| C-H | [CH2]C(=O)CN1C=CNC=C1 + [H] (hydrogen atom) | 95.0 |
| C-C | [CH3] (methyl radical) + O=[C]CN1C=CNC=C1 | 82.4 |
| C-C | C[C]=O (acetyl radical) + [CH2]N1C=CNC=C1 | 71.1 |
| C-H | CC(=O)[CH]N1C=CNC=C1 + [H] (hydrogen atom) | 70.8 |
| N-H | CC(=O)CN1C=C[N]C=C1 + [H] (hydrogen atom) | 61.5 |
| C-N | [CH2]C(C)=O + C1=CNC=C[N]1 | 40.0 |

CS(=O)(=O)c1cnc(Br)cn1:

| bond | radicals formed | bond dissociation enthalpy (kcal/mol) |
| --- | --- | --- |
| C-H | CS(=O)(=O)c1[c]nc(Br)cn1 + [H] (hydrogen atom) | 111.1 |
| C-H | CS(=O)(=O)c1cnc(Br)[c]n1 + [H] (hydrogen atom) | 109.9 |
| C-H | [CH2]S(=O)(=O)c1cnc(Br)cn1 + [H] (hydrogen atom) | 104.8 |
| C-Br | CS(=O)(=O)c1cn[c]cn1 + [Br] (bromine atom) | 76.9 |
| C-S | C[S](=O)=O + Brc1cn[c]cn1 | 75.3 |
| C-S | [CH3] (methyl radical) + O=[S](=O)c1cnc(Br)cn1 | 73.5 |

CC(=O)Nc1ncccc1B(O)O:

| bond | radicals formed | bond dissociation enthalpy (kcal/mol) |
| --- | --- | --- |
| B-O | CC(=O)Nc1ncccc1[B]O + [OH] (hydroxyl radical) | 147.0 |
| C-B | CC(=O)Nc1[c]cccn1 + O[B]O | 115.9 |
| O-H | CC(=O)Nc1ncccc1B([O])O + [H] (hydrogen atom) | 115.0 |
| C-H | CC(=O)Nc1nc[c]cc1B(O)O + [H] (hydrogen atom) | 114.1 |
| C-H | CC(=O)Nc1ncc[c]c1B(O)O + [H] (hydrogen atom) | 111.5 |
| C-H | CC(=O)Nc1n[c]ccc1B(O)O + [H] (hydrogen atom) | 107.3 |
| N-H | CC(=O)[N]c1ncccc1B(O)O + [H] (hydrogen atom) | 106.0 |
| C-N | CC([NH])=O + OB(O)c1[c]nccc1 | 105.0 |
| C-H | [CH2]C(=O)Nc1ncccc1B(O)O + [H] (hydrogen atom) | 98.0 |
| C-C | [CH3] (methyl radical) + O=[C]Nc1ncccc1B(O)O | 88.3 |
| C-N | C[C]=O (acetyl radical) + [NH]c1ncccc1B(O)O | 81.9 |

O=C(O)c1ccc2ccc(Br)cc2n1:

| bond | radicals formed | bond dissociation enthalpy (kcal/mol) |
| --- | --- | --- |
| C-H | O=C(O)c1ccc2ccc(Br)[c]c2n1 + [H] (hydrogen atom) | 116.3 |
| C-H | O=C(O)c1[c]cc2ccc(Br)cc2n1 + [H] (hydrogen atom) | 116.2 |
| C-H | O=C(O)c1ccc2c[c]c(Br)cc2n1 + [H] (hydrogen atom) | 114.6 |
| C-H | O=C(O)c1ccc2[c]cc(Br)cc2n1 + [H] (hydrogen atom) | 113.6 |
| C-H | O=C(O)c1c[c]c2ccc(Br)cc2n1 + [H] (hydrogen atom) | 113.2 |
| O-H | [O]C(=O)c1ccc2ccc(Br)cc2n1 + [H] (hydrogen atom) | 113.0 |
| C-O | O=[C]c1ccc2ccc(Br)cc2n1 + [OH] (hydroxyl radical) | 112.8 |
| C-C | O=[C]O + Brc1ccc2cc[c]nc2c1 | 101.4 |
| C-Br | O=C(O)c1ccc2cc[c]cc2n1 + [Br] (bromine atom) | 81.7 |

CP(C)(=O)c1ccc(C2CC2)o1:

| bond | radicals formed | bond dissociation enthalpy (kcal/mol) |
| --- | --- | --- |
| C-C | CP(C)(=O)c1cc[c]o1 + [CH]1CC1 | 122.0 |
| C-H | CP(C)(=O)c1[c]cc(C2CC2)o1 + [H] (hydrogen atom) | 120.9 |
| C-H | CP(C)(=O)c1c[c]c(C2CC2)o1 + [H] (hydrogen atom) | 120.1 |
| C-H | CP(C)(=O)c1ccc(C2[CH]C2)o1 + [H] (hydrogen atom) | 108.8 |
| C-P | C[P](C)=O + [c]1ccc(C2CC2)o1 | 105.2 |
| C-H | [CH2]P(C)(=O)c1ccc(C2CC2)o1 + [H] (hydrogen atom) | 103.0 |
| C-H | CP(C)(=O)c1ccc([C]2CC2)o1 + [H] (hydrogen atom) | 96.1 |
| C-P | [CH3] (methyl radical) + C[P](=O)c1ccc(C2CC2)o1 | 85.7 |